## Calculated enthalpies of isomers (isolated molecules, 298.15 K, from a machine-learned potential, ±0.015 eV)

### C17H19N

| isomer | ΔH relative to the lowest isomer listed (eV) |
| --- | --- |
| C=C[C@@H](C[C@@H](C=C)C(=C)C)c1ccc(C#N)cc1 | 0.000 |
| C=C[C@H](C[C@@H](C=C)c1ccc(C#N)cc1)C(=C)C | 0.007 |

### C21H31NO2

| isomer | ΔH relative to the lowest isomer listed (eV) |
| --- | --- |
| NC(=O)c1ccccc1CCO[C@H]1CCC[C@H]2CCCC[C@@H]2CC1 | 0.128 |
| NC(=O)c1ccccc1CCO[C@H]1CCC[C@H]2CCCC[C@H]2CC1 | 0.283 |
| NC(=O)c1ccccc1CCO[C@H]1CCC[C@@H]2CCCC[C@@H]2CC1 | 0.000 |
| NC(=O)c1ccccc1CCO[C@H]1CCC[C@@H]2CCCC[C@H]2CC1 | 0.190 |

### C6H9NO

| isomer | ΔH relative to the lowest isomer listed (eV) |
| --- | --- |
| C#C[C@H](CN)CC=O | 0.000 |
| C#CC/N=C(\C)OC | 0.242 |